## Bond strengths, calculated (gas phase, 298.15 K, ±1.9 kJ/mol)

### CC1CCC(F)CN1

{"bond": "C-C", "radicals_formed": "methyl radical, [CH3] + FC1CC[CH]NC1", "bond_dissociation_enthalpy_kj_per_mol": 352}
{"bond": "C-H", "radicals_formed": "CC1CCC(F)[CH]N1 + hydrogen atom, [H]", "bond_dissociation_enthalpy_kj_per_mol": 380}
{"bond": "C-H", "radicals_formed": "C[C]1CCC(F)CN1 + hydrogen atom, [H]", "bond_dissociation_enthalpy_kj_per_mol": 384}
{"bond": "N-H", "radicals_formed": "CC1CCC(F)C[N]1 + hydrogen atom, [H]", "bond_dissociation_enthalpy_kj_per_mol": 403}
{"bond": "C-H", "radicals_formed": "CC1C[CH]C(F)CN1 + hydrogen atom, [H]", "bond_dissociation_enthalpy_kj_per_mol": 417}
{"bond": "C-H", "radicals_formed": "CC1CC[C](F)CN1 + hydrogen atom, [H]", "bond_dissociation_enthalpy_kj_per_mol": 418}
{"bond": "C-H", "radicals_formed": "CC1[CH]CC(F)CN1 + hydrogen atom, [H]", "bond_dissociation_enthalpy_kj_per_mol": 419}
{"bond": "C-H", "radicals_formed": "[CH2]C1CCC(F)CN1 + hydrogen atom, [H]", "bond_dissociation_enthalpy_kj_per_mol": 427}
{"bond": "C-F", "radicals_formed": "CC1CC[CH]CN1 + fluorine atom, [F]", "bond_dissociation_enthalpy_kj_per_mol": 486}

### CN(C)CC=Cc1ccc(Cl)cc1

{"bond": "C-N", "radicals_formed": "C[N]C + [CH2]C=Cc1ccc(Cl)cc1", "bond_dissociation_enthalpy_kj_per_mol": 254}
{"bond": "C-H", "radicals_formed": "CN(C)[CH]C=Cc1ccc(Cl)cc1 + hydrogen atom, [H]", "bond_dissociation_enthalpy_kj_per_mol": 309}
{"bond": "C-N", "radicals_formed": "methyl radical, [CH3] + C[N]CC=Cc1ccc(Cl)cc1", "bond_dissociation_enthalpy_kj_per_mol": 332}
{"bond": "C-H", "radicals_formed": "[CH2]N(C)CC=Cc1ccc(Cl)cc1 + hydrogen atom, [H]", "bond_dissociation_enthalpy_kj_per_mol": 389}
{"bond": "C-C", "radicals_formed": "[CH2]N(C)C + [CH]=Cc1ccc(Cl)cc1", "bond_dissociation_enthalpy_kj_per_mol": 390}
{"bond": "C-Cl", "radicals_formed": "CN(C)CC=Cc1cc[c]cc1 + chlorine atom, [Cl]", "bond_dissociation_enthalpy_kj_per_mol": 407}
{"bond": "C-H", "radicals_formed": "CN(C)CC=[C]c1ccc(Cl)cc1 + hydrogen atom, [H]", "bond_dissociation_enthalpy_kj_per_mol": 435}
{"bond": "C-H", "radicals_formed": "CN(C)C[C]=Cc1ccc(Cl)cc1 + hydrogen atom, [H]", "bond_dissociation_enthalpy_kj_per_mol": 457}
{"bond": "C-H", "radicals_formed": "CN(C)CC=Cc1[c]cc(Cl)cc1 + hydrogen atom, [H]", "bond_dissociation_enthalpy_kj_per_mol": 470}
{"bond": "C-H", "radicals_formed": "CN(C)CC=Cc1c[c]c(Cl)cc1 + hydrogen atom, [H]", "bond_dissociation_enthalpy_kj_per_mol": 478}
{"bond": "C-C", "radicals_formed": "[CH]=CCN(C)C + Clc1cc[c]cc1", "bond_dissociation_enthalpy_kj_per_mol": 492}

### C=CCC1CCN=N1

{"bond": "C-C", "radicals_formed": "allyl radical, [CH2]C=C + [CH]1CCN=N1", "bond_dissociation_enthalpy_kj_per_mol": 260}
{"bond": "C-H", "radicals_formed": "C=CC[C]1CCN=N1 + hydrogen atom, [H]", "bond_dissociation_enthalpy_kj_per_mol": 349}
{"bond": "C-H", "radicals_formed": "C=CCC1C[CH]N=N1 + hydrogen atom, [H]", "bond_dissociation_enthalpy_kj_per_mol": 359}
{"bond": "C-H", "radicals_formed": "C=C[CH]C1CCN=N1 + hydrogen atom, [H]", "bond_dissociation_enthalpy_kj_per_mol": 363}
{"bond": "C-H", "radicals_formed": "C=CCC1[CH]CN=N1 + hydrogen atom, [H]", "bond_dissociation_enthalpy_kj_per_mol": 413}
{"bond": "C-C", "radicals_formed": "vinyl radical, [CH]=C + [CH2]C1CCN=N1", "bond_dissociation_enthalpy_kj_per_mol": 423}
{"bond": "C-H", "radicals_formed": "C=[C]CC1CCN=N1 + hydrogen atom, [H]", "bond_dissociation_enthalpy_kj_per_mol": 452}
{"bond": "C-H", "radicals_formed": "[CH]=CCC1CCN=N1 + hydrogen atom, [H]", "bond_dissociation_enthalpy_kj_per_mol": 464}